Computed heats of reaction (isolated molecules, 298.15 K, machine-learned potential, ±3 kJ/mol):

reaction: type, heat of reaction (kJ/mol)
C#CCCC(=O)C(=O)CBr + NO (hydroxylamine) → C#CCCC(=NO)C(=O)CBr + O (water): oxime formation, -60.5
C#CCCC(=O)C(=O)CBr + [H][H] (hydrogen) → C=CCCC(=O)C(=O)CBr: hydrogenation of the C#C bond to C=C, -168.3
C#CCCC(=O)C(=O)CP(C)C + O (water) → C#CCCC(O)(O)C(=O)CP(C)C: hydration of the carbonyl group, -34.5
C#CCCC(=O)C(=O)CP(C)C + CO (methanol) → C#CCCC(O)(OC)C(=O)CP(C)C: addition of methanol to the carbonyl group, -37.6